Calculated bond strengths (gas phase, 298.15 K, ±2 kJ/mol)

**O=c1ccn(Cc2ccccc2)cc1**

bond,radicals formed,bond dissociation enthalpy (kJ/mol)
C-H,O=c1[c]cn(Cc2ccccc2)cc1 + [H],484
C-H,O=c1ccn(Cc2cc[c]cc2)cc1 + [H],473
C-H,O=c1ccn(Cc2c[c]ccc2)cc1 + [H],472
C-H,O=c1ccn(Cc2[c]cccc2)cc1 + [H],471
C-H,O=c1c[c]n(Cc2ccccc2)cc1 + [H],466
C-C,[CH2]n1ccc(=O)cc1 + [c]1ccccc1,400
C-H,O=c1ccn([CH]c2ccccc2)cc1 + [H],360
C-N,O=C1C=C[N]C=C1 + [CH2]c1ccccc1,267

**O=c1ccn(F)cc1**

bond,radicals formed,bond dissociation enthalpy (kJ/mol)
C-H,O=c1[c]cn(F)cc1 + [H],486
C-H,O=c1c[c]n(F)cc1 + [H],470
F-N,O=C1C=C[N]C=C1 + [F],211

**O=c1ccn(OC(F)(F)F)cc1**

bond,radicals formed,bond dissociation enthalpy (kJ/mol)
C-F,O=c1ccn(O[C](F)F)cc1 + [F],538
C-H,O=c1[c]cn(OC(F)(F)F)cc1 + [H],486
C-H,O=c1c[c]n(OC(F)(F)F)cc1 + [H],474
C-O,[O]n1ccc(=O)cc1 + F[C](F)F,279
N-O,O=C1C=C[N]C=C1 + [O]C(F)(F)F,197

**O=c1ccn(Oc2ccccc2)cc1**

bond,radicals formed,bond dissociation enthalpy (kJ/mol)
C-H,O=c1[c]cn(Oc2ccccc2)cc1 + [H],485
C-H,O=c1ccn(Oc2[c]cccc2)cc1 + [H],479
C-H,O=c1ccn(Oc2cc[c]cc2)cc1 + [H],477
C-H,O=c1c[c]n(Oc2ccccc2)cc1 + [H],476
C-H,O=c1ccn(Oc2c[c]ccc2)cc1 + [H],473
C-O,[O]n1ccc(=O)cc1 + [c]1ccccc1,292
N-O,O=C1C=C[N]C=C1 + [O]c1ccccc1,90

**O=c1ccn([SiH3])cc1**

bond,radicals formed,bond dissociation enthalpy (kJ/mol)
C-H,O=c1[c]cn([SiH3])cc1 + [H],484
C-H,O=c1c[c]n([SiH3])cc1 + [H],462
Si-H,O=c1ccn([SiH2])cc1 + [H],382
N-Si,O=C1C=C[N]C=C1 + [SiH3],363

**C#CCN1C(=O)CC(=O)NC1=O**

bond,radicals formed,bond dissociation enthalpy (kJ/mol)
C-H,[C]#CCN1C(=O)CC(=O)NC1=O + [H],560
N-H,C#CCN1C(=O)CC(=O)[N]C1=O + [H],501
C-C,[C]#C + [CH2]N1C(=O)CC(=O)NC1=O,495
C-H,C#CCN1C(=O)[CH]C(=O)NC1=O + [H],383
C-N,C#C[CH2] + O=C1CC(=O)NC(=O)[N]1,383
C-H,C#C[CH]N1C(=O)CC(=O)NC1=O + [H],376

**C=CCN1C(=O)CC(=O)NC1=O**

bond,radicals formed,bond dissociation enthalpy (kJ/mol)
N-H,C=CCN1C(=O)CC(=O)[N]C1=O + [H],499
C-H,[CH]=CCN1C(=O)CC(=O)NC1=O + [H],468
C-H,C=[C]CN1C(=O)CC(=O)NC1=O + [H],460
C-C,[CH]=C + [CH2]N1C(=O)CC(=O)NC1=O,406
C-H,C=CCN1C(=O)[CH]C(=O)NC1=O + [H],383
C-N,[CH2]C=C + O=C1CC(=O)NC(=O)[N]1,382
C-H,C=C[CH]N1C(=O)CC(=O)NC1=O + [H],366

**C=CN1C(=O)CC(=O)NC1=O**

bond,radicals formed,bond dissociation enthalpy (kJ/mol)
N-H,C=CN1C(=O)CC(=O)[N]C1=O + [H],496
C-N,[CH]=C + O=C1CC(=O)NC(=O)[N]1,477
C-H,[CH]=CN1C(=O)CC(=O)NC1=O + [H],468
C-H,C=[C]N1C(=O)CC(=O)NC1=O + [H],467
C-H,C=CN1C(=O)[CH]C(=O)NC1=O + [H],381